# Reaction energies, calculated (isolated molecules, 298.15 K, ±0.4 to 1.1 kcal/mol)

| reaction | type | ΔH (kcal/mol) | Gibbs energy of reaction (kcal/mol) |
| --- | --- | --- | --- |
| C#CC1CCO1 + C → C#C + CC1CCO1 | exchange of groups with methane | 2.7 | 3.0 |
| C#CC1CCO1 + ClCl → C#CC1OCC1Cl + Cl | chlorination of a saturated carbon | -29.3 | -28.6 |
| C#CC1CCO1 + ClCl → C#CC1CC(Cl)O1 + Cl | chlorination of a saturated carbon | -34.0 | -33.2 |
| C#CC1CCO1 + [H][H] → C=CC1CCO1 | hydrogenation of the C#C bond to C=C | -43.2 | -34.2 |
| CC(C)OC(=O)CF + C → CC(=O)OC(C)C + CF | exchange of groups with methane | 0.4 | -1.1 |
| CC(C)OC(=O)CF + O → CC(C)O + O=C(O)CF | hydrolysis of the C(=O)-O bond | 4.9 | 3.7 |
| CC(C)OC(=O)CF + C → CC(C)OC=O + CCF | exchange of groups with methane | 3.7 | 2.1 |
| CC(C)OC(=O)CF + ClCl → CC(C)OC(=O)C(F)Cl + Cl | chlorination of a saturated carbon | -27.3 | -26.5 |
| CC(C)OC(=O)CF + ClCl → CC(CCl)OC(=O)CF + Cl | chlorination of a saturated carbon | -26.9 | -26.1 |
| Nc1ccc(C=Cc2cccc([N+](=O)[O-])c2)cc1 + Br → Nc1ccc(CC(Br)c2cccc([N+](=O)[O-])c2)cc1 | addition of hydrogen bromide to the C=C bond | -12.1 | -0.5 |
| Nc1ccc(C=Cc2cccc([N+](=O)[O-])c2)cc1 + BrBr → Nc1ccc(C(Br)C(Br)c2cccc([N+](=O)[O-])c2)cc1 | addition of bromine to the C=C bond | -22.0 | -9.6 |
| Nc1ccc(C=Cc2cccc([N+](=O)[O-])c2)cc1 + O[N+](=O)[O-] → Nc1ccc(C=Cc2cccc([N+](=O)[O-])c2)cc1[N+](=O)[O-] + O | nitration of the aromatic ring with nitric acid | -32.0 | -30.1 |
| Nc1ccc(C=Cc2cccc([N+](=O)[O-])c2)cc1 + O → Nc1ccc(CC(O)c2cccc([N+](=O)[O-])c2)cc1 | addition of water to the C=C bond | -5.7 | 6.0 |
| Nc1ccc(C=Cc2cccc([N+](=O)[O-])c2)cc1 + Cl → Nc1ccc(C(Cl)Cc2cccc([N+](=O)[O-])c2)cc1 | addition of hydrogen chloride to the C=C bond | -10.7 | 1.0 |
| Nc1ccc(C=Cc2cccc([N+](=O)[O-])c2)cc1 + Br → Nc1ccc(C(Br)Cc2cccc([N+](=O)[O-])c2)cc1 | addition of hydrogen bromide to the C=C bond | -12.4 | -0.9 |
| Nc1ccc(C=Cc2cccc([N+](=O)[O-])c2)cc1 + O → Nc1ccc(C(O)Cc2cccc([N+](=O)[O-])c2)cc1 | addition of water to the C=C bond | -5.9 | 6.2 |
| Nc1ccc(C=Cc2cccc([N+](=O)[O-])c2)cc1 + [H][H] → Nc1ccc(CCc2cccc([N+](=O)[O-])c2)cc1 | hydrogenation of the C=C bond | -24.6 | -15.1 |
| CC(N)C(=O)OCF + ClCl → CC(N)(Cl)C(=O)OCF + Cl | chlorination of a saturated carbon | -32.3 | -31.1 |
| CC(N)C(=O)OCF + O → CC(N)C(=O)O + OCF | hydrolysis of the C(=O)-O bond | 0.0 | -1.2 |
| CC(N)C(=O)OCF + C → CC + NCC(=O)OCF | exchange of groups with methane | 5.1 | 4.0 |
| CC(N)C(=O)OCF + ClCl → NC(CCl)C(=O)OCF + Cl | chlorination of a saturated carbon | -27.5 | -26.6 |
| CC(N)C(=O)OCF + C → CC(=O)OCF + CCN | exchange of groups with methane | 4.9 | 2.5 |
| NCc1cc(Cc2ccccc2)no1 + C → Cc1cc(CN)on1 + Cc1ccccc1 | exchange of groups with methane | 2.4 | -0.9 |
| NCc1cc(Cc2ccccc2)no1 + O[N+](=O)[O-] → NCc1cc(Cc2ccccc2[N+](=O)[O-])no1 + O | nitration of the aromatic ring with nitric acid | -28.5 | -26.6 |
| NCc1cc(Cc2ccccc2)no1 + ClCl → NCc1cc(Cc2cccc(Cl)c2)no1 + Cl | chlorination of the aromatic ring | -29.4 | -28.7 |
| NCc1cc(Cc2ccccc2)no1 + O[N+](=O)[O-] → NCc1cc(Cc2cccc([N+](=O)[O-])c2)no1 + O | nitration of the aromatic ring with nitric acid | -30.5 | -28.8 |
| NCc1cc(Cc2ccccc2)no1 + ClCl → NCc1onc(Cc2ccccc2)c1Cl + Cl | chlorination of the aromatic ring | -26.1 | -25.3 |
| NCc1cc(Cc2ccccc2)no1 + ClCl → NC(Cl)c1cc(Cc2ccccc2)no1 + Cl | chlorination of a saturated carbon | -31.6 | -30.6 |
| NCc1cc(Cc2ccccc2)no1 + ClCl → NCc1cc(C(Cl)c2ccccc2)no1 + Cl | chlorination of a saturated carbon | -26.6 | -25.9 |
| NCc1cc(Cc2ccccc2)no1 + C → CN + Cc1cc(Cc2ccccc2)no1 | exchange of groups with methane | 3.3 | 1.1 |
| CC(=O)CCC(=O)ON=Cc1ccc(C)cc1 + O → Cc1ccc(C=NOC(=O)CCC(C)(O)O)cc1 | hydration of the carbonyl group | -6.1 | 6.6 |
| CC(=O)CCC(=O)ON=Cc1ccc(C)cc1 + ClCl → CC(=O)CCC(=O)ON=Cc1ccc(CCl)cc1 + Cl | chlorination of a saturated carbon | -26.7 | -25.5 |
| CC(=O)CCC(=O)ON=Cc1ccc(C)cc1 + C#N → Cc1ccc(C=NOC(=O)CCC(C)(O)C#N)cc1 | addition of hydrogen cyanide to the carbonyl group | -9.3 | 3.3 |
| CC(=O)CCC(=O)ON=Cc1ccc(C)cc1 + NO → CC(CCC(=O)ON=Cc1ccc(C)cc1)=NO + O | oxime formation | -9.5 | -7.0 |
| CC(=O)CCC(=O)ON=Cc1ccc(C)cc1 + [H][H] → Cc1ccc(C=NOC(=O)CCC(C)O)cc1 | hydrogenation of the C=O bond | -13.1 | -3.2 |
| CC(=O)CCC(=O)ON=Cc1ccc(C)cc1 + C → C=NOC(=O)CCC(C)=O + Cc1ccc(C)cc1 | exchange of groups with methane | 9.8 | 7.0 |
| CC(=O)CCC(=O)ON=Cc1ccc(C)cc1 + O[N+](=O)[O-] → CC(=O)CCC(=O)ON=Cc1ccc(C)cc1[N+](=O)[O-] + O | nitration of the aromatic ring with nitric acid | -26.0 | -24.2 |
| CC(=O)CCC(=O)ON=Cc1ccc(C)cc1 + O[N+](=O)[O-] → CC(=O)CCC(=O)ON=Cc1ccc(C)c([N+](=O)[O-])c1 + O | nitration of the aromatic ring with nitric acid | -27.9 | -25.4 |
| CC(=O)c1ccc2ccc(Br)cc2n1 + O[N+](=O)[O-] → CC(=O)c1ccc2ccc(Br)c([N+](=O)[O-])c2n1 + O | nitration of the aromatic ring with nitric acid | -21.7 | -20.4 |
| CC(=O)c1ccc2ccc(Br)cc2n1 + ClCl → CC(=O)c1ccc2ccc(Br)c(Cl)c2n1 + Cl | chlorination of the aromatic ring | -25.7 | -25.0 |
| CC(=O)c1ccc2ccc(Br)cc2n1 + NO → CC(=NO)c1ccc2ccc(Br)cc2n1 + O | oxime formation | -11.7 | -10.1 |
| CC(=O)c1ccc2ccc(Br)cc2n1 + C → CC=O + Cc1ccc2ccc(Br)cc2n1 | exchange of groups with methane | 9.2 | 6.4 |
| CC(=O)c1ccc2ccc(Br)cc2n1 + ClCl → CC(=O)c1nc2cc(Br)ccc2cc1Cl + Cl | chlorination of the aromatic ring | -22.6 | -22.2 |
| CC(=O)c1ccc2ccc(Br)cc2n1 + CN → CN=C(C)c1ccc2ccc(Br)cc2n1 + O | imine formation with methylamine | -1.9 | -0.9 |
| CC(=O)c1ccc2ccc(Br)cc2n1 + ClCl → O=C(CCl)c1ccc2ccc(Br)cc2n1 + Cl | chlorination of a saturated carbon | -24.2 | -23.5 |
| CC(=O)c1ccc2ccc(Br)cc2n1 + O[N+](=O)[O-] → CC(=O)c1cc([N+](=O)[O-])c2ccc(Br)cc2n1 + O | nitration of the aromatic ring with nitric acid | -23.9 | -22.5 |